**Tautomeric equilibria, computed (gas phase, 298.15 K, from a machine-learned potential, ±0.4 kcal/mol)**

| tautomer A | tautomer B | ΔH (A to B) (kcal/mol) | ΔG (A to B) (kcal/mol) | B at equilibrium (%) |
| --- | --- | --- | --- | --- |
| NN1CC(O)C=C1O | NN1CC(O)CC1=O | -21.4 | -22.1 | >99 |